## Conformers of C#CCc1ccc(-c2ccc(F)cc2)s1 (calculated, gas phase, atoms numbered as in the SMILES, hydrogens last, ±0.4 kJ/mol)

| conformer | shape | relative energy (kJ/mol) |
| --- | --- | --- |
| 1 | C2-C3-C4-C5 128°; C6-C7-C8-C9 -151° | 0.0 |
| 2 | C2-C3-C4-C5 -132°; C6-C7-C8-C9 30° | 0.1 |
| 3 | C2-C3-C4-C5 -177°; C6-C7-C8-C9 -152° | 1.4 |
| 4 | C2-C3-C4-C5 69°; C6-C7-C8-C9 151° | 2.8 |